Proton affinities of Cc1ccc(C(C)c2cccc3ccnnc23)cn1 (calculated, isolated molecules, 298.15 K, machine-learned potential, ±0.03 eV):

ion formed,atom,proton affinity (eV)
Cc1ccc(C(C)c2cccc3ccnnc23)c[nH+]1,N,10.299
Cc1ccc(C(C)c2cccc3ccn[nH+]c23)cn1,N,9.960
Cc1ccc(C(C)c2cccc3cc[nH+]nc23)cn1,N,9.888